Reaction thermochemistry, computed (isolated molecules, 298.15 K, from a machine-learned potential, ±2 kJ/mol):

reaction: type; heat of reaction (kJ/mol); ΔG (kJ/mol); log10 K
- O=C1CCCCC1O + CO (methanol) ⇌ COC1(O)CCCCC1O: addition of methanol to the carbonyl group; -47.6; 8.5; -1.5
- O=C1CCCCC1O ⇌ O=C1C=CCCC1 + O (water): loss of water; 38.7; -10.2; 1.8